Electron affinities of radicals, calculated (isolated molecules, 298.15 K, ±0.02 eV)

radical: anion, electron affinity (eV)
CCCC([O])[Si](C)(C)C: CCCC([O-])[Si](C)(C)C, 1.648
CS[CH]C(=O)C=[N+]=[N-]: CS[CH-]C(=O)C=[N+]=[N-], 1.923
[CH2]C(=O)NC(Br)CO: [CH2-]C(=O)NC(Br)CO, 2.323
[C-]#[N+]CCC([CH2])=O: [C-]#[N+]CCC([CH2-])=O, 2.355
[C-]#[N+]C[CH]C(C)=O: [C-]#[N+]C[CH-]C(C)=O, 2.386
CC(=O)NC(Br)C[O]: CC(=O)NC(Br)C[O-], 2.956
O=C1[CH]C(O)CN1[N+](=O)[O-]: O=C1[CH-]C(O)CN1[N+](=O)[O-], 2.965
[O]C1CC(=O)N([N+](=O)[O-])C1: O=C1CC([O-])CN1[N+](=O)[O-], 3.059
[NH]C(=O)c1cocc1C(N)=O: [NH-]C(=O)c1cocc1C(N)=O, 3.881